Computed reaction energies (isolated molecules, 298.15 K, ±0.04 eV)

| reaction | type | heat of reaction (eV) |
| --- | --- | --- |
| Oc1cc2cccc(-c3ccccc3)c2[nH]1 + ClCl → Oc1cc2ccc(Cl)c(-c3ccccc3)c2[nH]1 + Cl | chlorination of the aromatic ring | -1.230 |
| Oc1cc2cccc(F)c2[nH]1 + O[N+](=O)[O-] → O=[N+]([O-])c1cc(F)c2[nH]c(O)cc2c1 + O | nitration of the aromatic ring with nitric acid | -1.363 |
| Oc1cccc2cc(-c3ccccc3)[nH]c12 + ClCl → Oc1cccc2cc(-c3cccc(Cl)c3)[nH]c12 + Cl | chlorination of the aromatic ring | -1.268 |